# Dissociation curves (computed, isolated molecules, molecules kept rigid in the shapes that they have in contact, zero with the same shapes far apart, ±0.1 kcal/mol)

## CP(C)[C@@H]1CO1 and Oc1ccccc1 (phenol), O···H

distance (Å)  interaction energy (kcal/mol)
1.43          -2.4
1.63          -8.3
1.83          -9.5
2.03          -8.9
2.23          -7.7
2.53          -5.8
2.83          -4.2
3.33          -2.5
3.83          -1.5
4.83          -0.6
5.83          -0.3
7.83          -0.1

## FC=S and F (hydrogen fluoride), S···H

distance (Å)  interaction energy (kcal/mol)
1.94          -1.6
2.14          -3.9
2.34          -4.4
2.54          -4.1
2.74          -3.6
3.04          -2.8
3.34          -2.1
3.84          -1.3
4.34          -0.8
5.34          -0.4
6.34          -0.2
8.34          -0.1

## S (hydrogen sulfide) and C=C (ethylene), S···C

distance (Å)  interaction energy (kcal/mol)
3.70          -0.7
3.90          -1.3
4.10          -1.5
4.30          -1.4
4.50          -1.2
4.80          -1.0
5.10          -0.7
5.60          -0.4
6.10          -0.3
7.10          -0.1
8.10          -0.1
10.10         0.0

## C#C (acetylene) and NC=O (formamide), C···O

distance (Å)  interaction energy (kcal/mol)
2.77          -2.3
2.97          -4.4
3.17          -4.9
3.37          -4.6
3.57          -4.1
3.87          -3.2
4.17          -2.3
4.67          -1.4
5.17          -0.9
6.17          -0.3
7.17          -0.2
9.17          -0.1

## N#CCC(=O)Br and c1ccoc1 (furan), Br···C

distance (Å)  interaction energy (kcal/mol)
3.44          -3.4
3.64          -5.7
3.84          -6.2
4.04          -5.9
4.24          -5.2
4.54          -4.1
4.84          -3.2
5.34          -2.0
5.84          -1.2
6.84          -0.5
7.84          -0.3
9.84          -0.1

## N#CC[C@@H]1CN1 and CS (methanethiol), H···S

distance (Å)  interaction energy (kcal/mol)
2.21          -4.4
2.41          -6.1
2.61          -6.5
2.81          -6.3
3.01          -5.8
3.31          -4.8
3.61          -3.9
4.11          -2.7
4.61          -1.9
5.61          -0.9
6.61          -0.5
8.61          -0.2